Isomers of C7H13BrO (calculated, isolated molecules, 298.15 K, ±0.8 kJ/mol)

isomer,enthalpy above the lowest of these (kJ/mol)
CO[C@@H]1CCC[C@H](Br)C1,1.9
CO[C@@H]1CCC[C@@H](Br)C1,0.0